## Computed enthalpies of homolysis of NC(=O)C1CCNC1 (isolated molecules, 298.15 K, machine-learned potential, ±0.02 eV)

| bond | radicals formed | enthalpy of homolysis (eV) |
| --- | --- | --- |
| C-C | N[C]=O + [CH]1CCNC1 | 3.771 |
| C-H | NC(=O)C1C[CH]NC1 + [H] | 3.976 |
| C-H | NC(=O)C1[CH]NCC1 + [H] | 3.994 |
| C-H | NC(=O)[C]1CCNC1 + [H] | 4.023 |
| N-H | NC(=O)C1CC[N]C1 + [H] | 4.068 |
| C-H | NC(=O)C1[CH]CNC1 + [H] | 4.224 |
| C-N | [NH2] + O=[C]C1CCNC1 | 4.347 |
| N-H | [NH]C(=O)C1CCNC1 + [H] | 4.944 |